Computed electron affinities of radicals (gas phase, 298.15 K, from a machine-learned potential, ±0.6 kcal/mol)

radical: anion, electron affinity (kcal/mol)
[NH]Cc1ccc2c(C=O)c[nH]c2c1: [NH-]Cc1ccc2c(C=O)c[nH]c2c1, 26.9
NCc1ccc2c(c1)[N]C=C2C=O: NCc1ccc2c(C=O)c[n-]c2c1, 74.9